Isomers, computed (isolated molecules, 298.15 K)

C8H10O (±0.19 kcal/mol):

isomer,relative enthalpy (kcal/mol)
C=C/C=C\[C@H]1C[C@H]1C=O,1.5
C=C/C=C\[C@H]1C[C@@H]1C=O,0.1
C=C/C=C/[C@H]1C[C@H]1C=O,0.0
C=C/C=C/[C@H]1C[C@@H]1C=O,0.0

C5H8O2 (±0.17 kcal/mol):

isomer,relative enthalpy (kcal/mol)
C=COC/C=C/O,1.5
C=COC/C=C\O,0.0

C12H11NO (±0.2 kcal/mol):

isomer,relative enthalpy (kcal/mol)
Cc1ccc(/C=C\C(=O)CC#N)cc1,4.8
Cc1ccc(/C=C/C(=O)CC#N)cc1,0.0

C16H28N4O2 (±0.3 kcal/mol):

isomer,relative enthalpy (kcal/mol)
CC(C)N(CO[C@H]1C[C@H]2CCC[C@]2(C(C)C)O1)c1nnc[nH]1,23.1
CC(C)N(CO[C@H]1C[C@@H]2CCC[C@@]2(C(C)C)O1)c1nnc[nH]1,17.7
CC(C)N(CO[C@H]1C[C@@H]2CCC[C@]2(C(C)C)O1)c1nnc[nH]1,3.1
CC(C)N(CO[C@H]1C[C@H]2CCC[C@@]2(C(C)C)O1)c1nnc[nH]1,0.0

C17H28N4O3 (±0.3 kcal/mol):

isomer,relative enthalpy (kcal/mol)
CN[C@]12CCC[C@@H](C(C)C)C[C@H]1COC[C@H]2OC(=O)c1ncn[nH]1,3.1
CN[C@]12CCC[C@H](C(C)C)C[C@H]1COC[C@@H]2OC(=O)c1ncn[nH]1,1.7
CN[C@]12CCC[C@H](C(C)C)C[C@H]1COC[C@H]2OC(=O)c1ncn[nH]1,1.0
CN[C@]12CCC[C@H](C(C)C)C[C@@H]1COC[C@@H]2OC(=O)c1ncn[nH]1,0.0

C14H16O2S (±0.7 kcal/mol):

isomer,relative enthalpy (kcal/mol)
C=C[C@H](S/C=C/c1ccc(OC)cc1)[C@H]1CO1,75.8
c1ccc(CCOCOCc2cccs2)cc1,32.2
COC(Cc1ccccc1)(OC)c1cccs1,29.5
O[C@@H](Cc1ccccc1)[C@H](O)Cc1cccs1,12.5
CC(C)c1cccc2ccc(S(C)(=O)=O)cc12,5.9
O=C(Oc1ccccc1)[C@H]1CC[C@H]2CCS[C@H]21,0.0

C8H15NO (±0.5 kcal/mol):

isomer,relative enthalpy (kcal/mol)
CC/C=C/N(C)CC(C)=O,27.8
C1CN[C@H]2CCOC[C@@H]2C1,12.8
N[C@]12CCC[C@H]1CCOC2,10.7
NC[C@H]1CCC[C@@H](C=O)C1,8.4
CC(C)(C)/C=C/CC(N)=O,0.0

C4H5BrS (±0.3 kcal/mol):

isomer,relative enthalpy (kcal/mol)
SCC#CCBr,16.9
C=C(S)/C=C/Br,0.0